**Computed geometry and vibrations (isolated molecules, Å, at the energy minimum)**

C#C/C=N\CCF, C5H6FN:

Harmonic vibrations (cm^-1): 25, 115, 154, 226, 312, 386, 432, 575, 659, 666, 690, 860, 896, 939, 987, 1066, 1100, 1146, 1266, 1292, 1384, 1403, 1427, 1488, 1510, 1662, 2153, 3029, 3066, 3088, 3129, 3148, 3460
Zero-point energy: 2.711 eV
Entropy at 298.15 K (vibrations below 60 cm^-1 counted as 60): 356.7 J/(mol K)
Rotational constants (GHz): 4.492, 1.696, 1.448

13
C#C/C=N\CCF C5H6FN
C -1.24 1.75 1.86
C -0.47 1.64 0.93
C 0.43 1.57 -0.18
N 0.99 0.52 -0.65
C 0.68 -0.76 -0.04
C 0.00 -1.65 -1.05
F -1.26 -1.15 -1.33
H -1.91 1.84 2.68
H 0.66 2.51 -0.66
H 1.63 -1.23 0.23
H 0.05 -0.68 0.85
H -0.12 -2.66 -0.66
H 0.56 -1.67 -1.99

O=C[C@H]1CO[C@H]([N+](=O)[O-])C1, C5H7NO4:

Harmonic vibrations (cm^-1): 36, 44, 82, 159, 191, 317, 333, 369, 442, 611, 689, 700, 728, 778, 842, 870, 940, 946, 987, 990, 1008, 1087, 1134, 1185, 1220, 1241, 1247, 1315, 1330, 1345, 1370, 1393, 1408, 1420, 1489, 1527, 1623, 1786, 2931, 3070, 3080, 3098, 3131, 3153, 3163
Zero-point energy: 3.522 eV
Entropy at 298.15 K (vibrations below 60 cm^-1 counted as 60): 397.9 J/(mol K)
Rotational constants (GHz): 3.090, 0.891, 0.791

17
O=C[C@H]1CO[C@H]([N+](=O)[O-])C1 C5H7NO4
O -2.76 -0.57 0.31
C -2.17 -0.18 -0.66
C -0.68 -0.34 -0.88
C -0.02 1.03 -0.96
O 0.22 1.37 0.41
C 0.57 0.22 1.09
N 2.09 0.08 1.14
O 2.53 -0.57 2.07
O 2.75 0.58 0.24
C 0.02 -0.99 0.32
H -2.69 0.36 -1.47
H -0.54 -0.90 -1.81
H 0.92 1.00 -1.50
H -0.66 1.81 -1.38
H 0.27 0.29 2.13
H -0.69 -1.54 0.93
H 0.82 -1.65 0.01

Cc1ccc([C@H](F)CO)cc1, C9H11FO:

Harmonic vibrations (cm^-1): 16, 32, 75, 112, 182, 202, 283, 313, 353, 382, 398, 411, 518, 536, 578, 649, 729, 788, 826, 853, 858, 898, 964, 987, 1009, 1040, 1065, 1065, 1089, 1115, 1133, 1202, 1218, 1242, 1248, 1305, 1325, 1340, 1383, 1394, 1418, 1432, 1445, 1497, 1498, 1502, 1558, 1626, 1668, 3019, 3040, 3078, 3107, 3114, 3130, 3167, 3175, 3184, 3199, 3833
Zero-point energy: 4.947 eV
Entropy at 298.15 K (vibrations below 60 cm^-1 counted as 60): 431.7 J/(mol K)
Rotational constants (GHz): 3.038, 0.534, 0.502

22
Cc1ccc([C@H](F)CO)cc1 C9H11FO
C -1.43 3.31 -0.66
C -0.89 1.92 -0.49
C 0.24 1.50 -1.20
C 0.73 0.21 -1.06
C 0.10 -0.70 -0.21
C 0.68 -2.07 -0.02
F -0.34 -3.00 0.17
C 1.58 -2.15 1.19
O 2.14 -3.43 1.35
C -1.02 -0.29 0.50
C -1.51 1.00 0.36
H -2.05 3.37 -1.56
H -0.63 4.04 -0.77
H -2.05 3.59 0.19
H 0.74 2.20 -1.86
H 1.60 -0.10 -1.63
H 1.23 -2.39 -0.91
H 2.40 -1.44 1.08
H 0.99 -1.85 2.07
H 1.41 -4.05 1.40
H -1.52 -0.99 1.15
H -2.39 1.31 0.91

CC(=O)O[C@H](N)C(=O)OCCN, C6H12N2O4:

Harmonic vibrations (cm^-1): 38, 53, 69, 83, 98, 116, 138, 175, 221, 262, 312, 328, 335, 363, 373, 398, 504, 549, 605, 650, 738, 773, 817, 844, 878, 892, 928, 960, 973, 1016, 1044, 1074, 1081, 1152, 1155, 1223, 1243, 1261, 1302, 1320, 1376, 1388, 1402, 1415, 1417, 1460, 1480, 1488, 1488, 1498, 1666, 1680, 1787, 1806, 3041, 3067, 3075, 3094, 3133, 3139, 3144, 3184, 3503, 3526, 3586, 3621
Zero-point energy: 5.381 eV
Entropy at 298.15 K (vibrations below 60 cm^-1 counted as 60): 485.0 J/(mol K)
Rotational constants (GHz): 1.312, 0.706, 0.521

24
CC(=O)O[C@H](N)C(=O)OCCN C6H12N2O4
C -1.32 -0.77 3.18
C -0.39 -0.40 2.07
O 0.15 -1.18 1.32
O -0.23 0.93 1.98
C 0.63 1.37 0.89
N 0.68 2.79 0.86
C 0.04 0.90 -0.44
O -1.14 0.95 -0.68
O 1.00 0.51 -1.26
C 0.61 0.07 -2.57
C 0.64 -1.45 -2.63
N -0.28 -2.14 -1.75
H -1.32 -1.84 3.31
H -1.03 -0.27 4.10
H -2.32 -0.43 2.92
H 1.62 0.94 1.03
H 1.10 3.16 1.70
H -0.24 3.18 0.75
H -0.39 0.45 -2.79
H 1.33 0.51 -3.26
H 0.44 -1.74 -3.67
H 1.65 -1.79 -2.40
H -0.03 -1.97 -0.78
H -1.22 -1.79 -1.87

CNc1cc(C(=O)O)cc(C(=O)Cc2coc(N(C)C)n2)c1O, C15H17N3O5:

Harmonic vibrations (cm^-1): 19, 21, 44, 57, 62, 82, 95, 112, 121, 136, 146, 158, 176, 186, 202, 217, 242, 256, 272, 317, 343, 348, 354, 369, 374, 393, 439, 448, 492, 515, 535, 553, 563, 578, 611, 621, 644, 646, 671, 711, 728, 760, 773, 782, 797, 833, 865, 892, 897, 924, 935, 951, 964, 1006, 1030, 1083, 1092, 1114, 1127, 1135, 1143, 1159, 1173, 1181, 1198, 1212, 1227, 1259, 1276, 1288, 1316, 1319, 1324, 1357, 1365, 1408, 1438, 1453, 1455, 1467, 1475, 1477, 1481, 1492, 1497, 1498, 1505, 1514, 1526, 1529, 1552, 1636, 1649, 1664, 1678, 1685, 1787, 2999, 3002, 3009, 3075, 3076, 3103, 3105, 3137, 3141, 3160, 3164, 3216, 3226, 3302, 3332, 3630, 3782
Zero-point energy: 8.613 eV
Entropy at 298.15 K (vibrations below 60 cm^-1 counted as 60): 647.7 J/(mol K)
Rotational constants (GHz): 0.360, 0.174, 0.130

40
CNc1cc(C(=O)O)cc(C(=O)Cc2coc(N(C)C)n2)c1O C15H17N3O5
C -5.04 -2.12 0.97
N -4.14 -2.23 -0.15
C -2.82 -1.86 -0.01
C -2.19 -1.70 1.21
C -0.82 -1.37 1.28
C -0.14 -1.16 2.57
O 1.00 -0.81 2.71
O -0.95 -1.41 3.63
C -0.08 -1.20 0.13
C -0.70 -1.33 -1.13
C 0.04 -1.13 -2.38
O -0.53 -1.20 -3.47
C 1.52 -0.82 -2.36
C 1.81 0.56 -1.89
C 1.71 1.74 -2.54
O 2.06 2.74 -1.66
C 2.35 2.09 -0.52
N 2.64 2.84 0.58
C 3.26 4.13 0.39
C 3.07 2.09 1.75
N 2.25 0.80 -0.58
C -2.07 -1.65 -1.19
O -2.74 -1.77 -2.34
H -5.03 -1.13 1.43
H -6.05 -2.35 0.63
H -4.78 -2.85 1.74
H -4.52 -2.03 -1.06
H -2.74 -1.83 2.13
H -0.40 -1.24 4.41
H 0.96 -0.92 0.21
H 1.87 -0.96 -3.38
H 2.05 -1.53 -1.71
H 1.45 2.03 -3.54
H 4.34 4.04 0.20
H 2.80 4.65 -0.44
H 3.12 4.72 1.29
H 4.11 1.75 1.65
H 2.44 1.22 1.89
H 2.99 2.74 2.62
H -2.09 -1.58 -3.06